Calculated forces (±0.009 eV/Å), one bond to hydrogen stretched or pressed. Atoms in the order of the SMILES, hydrogens last

molecule	bond	relaxed length (Å)	length (Å)	force on H, away from its neighbour (eV/Å)	energy above the relaxed shape (eV)
C=C/C=C(\CN)C(=O)C#CC	C1–H12	1.082	0.995	3.889	0.155